# Computed isomers of C5H9NO2 (gas phase, 298.15 K, from a machine-learned potential, ±0.18 kcal/mol)

isomer: enthalpy above the lowest of these (kcal/mol)
CC/C(=N\O)C(C)=O: 0.0
CC/C(=N/O)C(C)=O: 4.9